# Electron affinities of radicals, calculated (gas phase, 298.15 K, from a machine-learned potential, ±2 kJ/mol)

{"radical": "CCOc1nnc([O])s1", "anion": "CCOc1nnc([O-])s1", "electron_affinity_kj_per_mol": 273.6}